Reaction energies, computed (isolated molecules, 298.15 K, ±2 to 5 kJ/mol)

| reaction | type | reaction enthalpy (kJ/mol) | ΔG (kJ/mol) | log10 K |
| --- | --- | --- | --- | --- |
| COc1ccc(-c2ccc(P(C)C)cc2)cc1[N+](=O)[O-] + O → COc1ccc(-c2ccc(P(C)C)cc2)cc1 + O[N+](=O)[O-] | reverse of the nitration of the aromatic ring with nitric acid | 104.4 | 98.5 | -17.3 |
| COc1ccc(-c2ccc(P(C)CCl)cc2)cc1 + Cl → COc1ccc(-c2ccc(P(C)C)cc2)cc1 + ClCl | reverse of the chlorination of a saturated carbon | 113.3 | 109.0 | -19.1 |
| Nc1nnns1 + O=C(O)NC1CCCC1 → O=C(Nc1nnns1)NC1CCCC1 + O | reverse of the hydrolysis of the C(=O)-N bond | -8.8 | -0.1 | 0.0 |
| NC1CCCC1 + O=C(O)Nc1nnns1 → O=C(Nc1nnns1)NC1CCCC1 + O | reverse of the hydrolysis of the C(=O)-N bond | -27.1 | -22.5 | 3.9 |
| CC + CC(C)C1C=C1 → CC(C)(C)C1C=C1 + C | reverse of the exchange of groups with methane | -22.6 | -16.3 | 2.8 |
| CC(C)C + CC1C=C1 → CC(C)(C)C1C=C1 + C | reverse of the exchange of groups with methane | -23.2 | -15.6 | 2.7 |
| CC1OC1C(N)=O + CF → NC(=O)C1OC1CF + C | reverse of the exchange of groups with methane | -8.0 | -3.8 | 0.7 |
| NC(=O)C1OC1(Cl)CF + Cl → NC(=O)C1OC1CF + ClCl | reverse of the chlorination of a saturated carbon | 126.9 | 122.9 | -21.5 |
| CC(=O)C1(NC(=O)c2ccccc2)OC1C(O)(O)CN(C)CB(O)O → CC(=O)C1(NC(=O)c2ccccc2)OC1C(=O)CN(C)CB(O)O + O | reverse of the hydration of the carbonyl group | 2.4 | -47.0 | 8.2 |
| C=[N+](C)[O-] + Cc1ccc(N)cc1 → C[N+]([O-])=Cc1ccc(N)cc1 + C | reverse of the exchange of groups with methane | -49.4 | -37.1 | 6.5 |
| C[N+]([O-])=Cc1ccc(N)c(Cl)c1 + Cl → C[N+]([O-])=Cc1ccc(N)cc1 + ClCl | reverse of the chlorination of the aromatic ring | 127.6 | 124.9 | -21.9 |